**Proton affinities, computed (isolated molecules, 298.15 K, ±0.6 kcal/mol)**

CC(C)(C)c1ccc2ccc(C(C)(C)C)nc2c1

ion formed: atom, proton affinity (kcal/mol)
- CC(C)(C)c1ccc2ccc(C(C)(C)C)[nH+]c2c1: N, 237.9

CC(C)(C)c1ccc2ccc(C(F)(F)F)cc2n1

- CC(C)(C)c1ccc2ccc(C(F)(F)F)cc2[nH+]1: N, 228.2

CC(C)(C)c1ccc2ccc(C(N)=O)cc2n1

- CC(C)(C)c1ccc2ccc(C(N)=O)cc2[nH+]1: N, 232.3
- CC(C)(C)c1ccc2ccc(C(N)=[OH+])cc2n1: O, 216.2

CC(C)(C)c1ccc2ccc(C(N)=O)nc2c1

- CC(C)(C)c1ccc2ccc(C(N)=O)[nH+]c2c1: N, 228.9
- CC(C)(C)c1ccc2ccc(C(N)=[OH+])nc2c1: O, 219.8

CC(C)(C)c1ccc2ccc(C3CC3)nc2c1

- CC(C)(C)c1ccc2ccc(C3CC3)[nH+]c2c1: N, 235.9

CC(C)(C)c1ccc2ccc(C=O)cc2n1

- CC(C)(C)c1ccc2ccc(C=O)cc2[nH+]1: N, 229.3
- CC(C)(C)c1ccc2ccc(C=[OH+])cc2n1: O, 204.9

CC(C)(C)c1ccc2ccc(C=O)nc2c1

- CC(C)(C)c1ccc2ccc(C=O)[nH+]c2c1: N, 227.2
- CC(C)(C)c1ccc2ccc(C=[OH+])nc2c1: O, 207.6

CC(C)(C)c1ccc2ccc(CO)nc2c1

- CC(C)(C)c1ccc2ccc(CO)[nH+]c2c1: N, 235.1